# Electron affinities of radicals, computed (isolated molecules, 298.15 K, ±0.6 kcal/mol)

radical	anion	electron affinity (kcal/mol)
[NH]C(=O)N1CCC(Cc2ccccc2)C1	[NH-]C(=O)N1CCC(Cc2ccccc2)C1	63.0